Reaction thermochemistry (computed, isolated molecules, 298.15 K, ±0.6 kcal/mol)

reaction: type; reaction enthalpy (kcal/mol); Gibbs energy of reaction (kcal/mol)
NC(Cl)C1CCCCCN1 + hydrogen chloride, Cl = NCC1CCCCCN1 + chlorine, ClCl: reverse of the chlorination of a saturated carbon; 37.3; 36.4
CC1CCCCCN1 + methylamine, CN = NCC1CCCCCN1 + methane, C: reverse of the exchange of groups with methane; -5.4; -3.3
NCC1CCCC(Cl)CN1 + hydrogen chloride, Cl = NCC1CCCCCN1 + chlorine, ClCl: reverse of the chlorination of a saturated carbon; 32.9; 32.2
NCC1CC(Cl)CCNO1 + hydrogen chloride, Cl = NCC1CCCCNO1 + chlorine, ClCl: reverse of the chlorination of a saturated carbon; 30.2; 29.9
CC1CCCCNO1 + methylamine, CN = NCC1CCCCNO1 + methane, C: reverse of the exchange of groups with methane; -5.0; -3.1
NCC1CCC(Cl)CNO1 + hydrogen chloride, Cl = NCC1CCCCNO1 + chlorine, ClCl: reverse of the chlorination of a saturated carbon; 31.1; 30.5
NC(Cl)C1CCCN1 + hydrogen chloride, Cl = NCC1CCCN1 + chlorine, ClCl: reverse of the chlorination of a saturated carbon; 37.9; 37.0
CC1CCCN1 + methylamine, CN = NCC1CCCN1 + methane, C: reverse of the exchange of groups with methane; -5.5; -3.3
NCC1NCCC1Cl + hydrogen chloride, Cl = NCC1CCCN1 + chlorine, ClCl: reverse of the chlorination of a saturated carbon; 31.1; 30.9
NCC1(Cl)CCCNC1 + hydrogen chloride, Cl = NCC1CCCNC1 + chlorine, ClCl: reverse of the chlorination of a saturated carbon; 34.7; 33.6
NCC1CNCCC1Cl + hydrogen chloride, Cl = NCC1CCCNC1 + chlorine, ClCl: reverse of the chlorination of a saturated carbon; 31.4; 30.8
CC1CCCNC1 + methylamine, CN = NCC1CCCNC1 + methane, C: reverse of the exchange of groups with methane; -4.9; -3.0
NCC1CCOCC(Cl)C1 + hydrogen chloride, Cl = NCC1CCCOCC1 + chlorine, ClCl: reverse of the chlorination of a saturated carbon; 31.3; 30.4
NCC1CCCOC(Cl)C1 + hydrogen chloride, Cl = NCC1CCCOCC1 + chlorine, ClCl: reverse of the chlorination of a saturated carbon; 35.7; 35.0
CC1CCCOCC1 + methylamine, CN = NCC1CCCOCC1 + methane, C: reverse of the exchange of groups with methane; -5.1; -3.2
NCC1CC=CNCC1 + hydrogen chloride, Cl = NCC1CCNC(Cl)CC1: reverse of the loss of hydrogen chloride; -15.4; -4.1
CC1CCNC(Cl)CC1 + methylamine, CN = NCC1CCNC(Cl)CC1 + methane, C: reverse of the exchange of groups with methane; -4.4; -2.5
NCC1CCNC(O)CC1 + hydrogen chloride, Cl = NCC1CCNC(Cl)CC1 + water, O: reverse of the exchange of chlorine for hydroxyl; -5.7; -6.3
NCC1CCNC(Cl)C(Cl)C1 + hydrogen chloride, Cl = NCC1CCNC(Cl)CC1 + chlorine, ClCl: reverse of the chlorination of a saturated carbon; 28.3; 27.5
NCC1(Cl)CCNC1F + hydrogen chloride, Cl = NCC1CCNC1F + chlorine, ClCl: reverse of the chlorination of a saturated carbon; 31.7; 30.9
CC1CCNC1F + methylamine, CN = NCC1CCNC1F + methane, C: reverse of the exchange of groups with methane; -5.1; -2.8
NCC1CC(Cl)NC1F + hydrogen chloride, Cl = NCC1CCNC1F + chlorine, ClCl: reverse of the chlorination of a saturated carbon; 34.5; 33.9
NCC1CCc2ccc(Cl)c(CCO)c21 + hydrogen chloride, Cl = NCC1CCc2cccc(CCO)c21 + chlorine, ClCl: reverse of the chlorination of the aromatic ring; 29.2; 29.5
NCC1CCc2cc(Cl)cc(CCO)c21 + hydrogen chloride, Cl = NCC1CCc2cccc(CCO)c21 + chlorine, ClCl: reverse of the chlorination of the aromatic ring; 28.8; 29.4
NCC1CC(Cl)c2cccc(CCO)c21 + hydrogen chloride, Cl = NCC1CCc2cccc(CCO)c21 + chlorine, ClCl: reverse of the chlorination of a saturated carbon; 30.8; 31.1
ethanol, CCO + Cc1cccc2c1C(CN)CC2 = NCC1CCc2cccc(CCO)c21 + methane, C: reverse of the exchange of groups with methane; -4.3; -0.6